## Molecules in contact (calculated, isolated molecules, best geometry found, against the relaxed molecules far apart, ±0.004 eV)

pair: interaction energy (eV); closest contact
CP(C)[C@@H](O)S with S: -0.213; H···S 2.47 Å